Enthalpies of isomers, computed (isolated molecules, 298.15 K, from a machine-learned potential, ±1 kJ/mol)

C8H13BrO4S

isomer,enthalpy above the lowest of these (kJ/mol)
CS(=O)(=O)[C@@H]1CC[C@@H](Br)[C@@H](C(=O)O)C1,0
CS(=O)(=O)[C@@H]1CC[C@H](Br)[C@H](C(=O)O)C1,2
CS(=O)(=O)[C@@H]1CC[C@H](Br)[C@@H](C(=O)O)C1,3
CS(=O)(=O)[C@@H]1CC[C@@H](Br)[C@H](C(=O)O)C1,5

C10H14F3NO2

isomer,enthalpy above the lowest of these (kJ/mol)
O=C(O)[C@@H]1CC[C@@H]2CNC[C@]2(C(F)(F)F)C1,0
O=C(O)[C@@H]1CC[C@H]2CNC[C@@]2(C(F)(F)F)C1,2
O=C(O)[C@@H]1CC[C@H]2CNC[C@]2(C(F)(F)F)C1,21
O=C(O)[C@@H]1CC[C@@H]2CNC[C@@]2(C(F)(F)F)C1,30